Distorted molecules, computed positions (Å) and forces (eV/Å, ±0.009). Atoms in the order of the SMILES, hydrogens last

ClC[C@@H]1N[C@@H]1Oc1ccccc1

Energy above the relaxed shape: 6.717 eV

22
positions, forces
Cl -1.488 -0.293 -4.760 0.641 0.282 1.183
C -0.060 -0.029 -3.352 -8.791 -2.595 5.824
C -0.229 -1.292 -2.519 -0.397 13.588 5.886
N -1.303 -1.187 -1.523 -0.872 -1.863 1.724
C 0.010 -1.297 -1.015 -3.021 12.348 -5.668
O 0.607 0.150 -0.555 -1.645 -3.274 -1.322
C 0.287 0.447 0.739 0.560 -2.760 -1.049
C 1.022 1.526 1.184 -1.711 -0.355 4.573
C 1.021 1.878 2.533 -1.890 1.703 1.676
C 0.051 1.172 3.535 4.529 3.293 -0.489
C -0.446 0.106 2.936 -3.126 -7.800 0.654
C -0.368 -0.455 1.564 2.967 8.712 3.560
H -0.473 0.756 -2.702 0.751 0.169 -0.865
H 0.513 0.099 -4.072 6.476 1.228 -5.282
H -0.169 -2.104 -2.803 1.493 -13.687 -6.103
H -1.754 -2.118 -1.283 0.243 1.508 -0.999
H 0.484 -1.963 -0.620 4.706 -7.657 4.918
H 1.616 1.992 0.528 2.048 1.793 -2.291
H 1.529 2.882 2.825 -0.663 -2.132 -0.339
H 0.123 1.375 4.699 -0.434 -0.470 -2.873
H -0.898 -0.815 3.632 0.695 2.778 -1.362
H -0.781 -1.267 1.252 -2.561 -4.806 -1.358

Bond to hydrogen, length, relaxed length, force on H away from its neighbour:
C2–H13 1.100 1.083 -0.673
C2–H14 0.929 1.087 8.257
C3–H15 0.862 1.082 15.002
N4–H16 1.062 1.014 -1.651
C5–H17 0.908 1.084 10.214
C8–H18 1.000 1.081 3.554
C9–H19 1.162 1.081 -2.216
C10–H20 1.184 1.081 -2.932
C11–H21 1.240 1.080 -3.082
C12–H22 0.963 1.079 5.591

CC(=O)CCOC(=O)CCCl

Energy above the relaxed shape: 0.346 eV

22
positions, forces
C -2.473 -0.008 -2.864 -1.041 0.743 0.089
C -1.012 0.273 -2.630 -2.320 -1.350 1.624
O -0.339 0.794 -3.441 1.927 1.420 -2.083
C -0.499 -0.167 -1.298 0.619 1.284 1.186
C 0.971 0.262 -1.120 -1.213 0.725 0.101
O 1.506 -0.253 0.096 -0.012 -0.240 -0.031
C 1.135 0.395 1.194 -0.489 1.352 0.727
O 0.427 1.402 1.229 1.028 -1.644 -0.232
C 1.761 -0.233 2.437 -1.106 -0.092 -0.696
C 0.721 -0.309 3.529 -0.752 2.106 1.347
Cl -0.614 -1.409 3.138 -0.006 -0.229 -0.181
H -2.741 -1.039 -2.643 0.142 -0.115 -0.253
H -2.790 0.316 -3.865 0.301 -0.441 0.211
H -3.102 0.582 -2.168 0.504 -0.162 -0.112
H -0.576 -1.232 -1.221 -0.115 -0.722 0.084
H -1.133 0.283 -0.488 0.518 -0.433 -0.692
H 1.052 1.358 -1.086 -0.066 -0.403 -0.214
H 1.545 -0.131 -1.931 0.543 -0.213 -0.253
H 2.136 -1.227 2.190 0.072 0.161 0.076
H 2.565 0.418 2.737 0.384 0.175 0.232
H 1.168 -0.655 4.469 -0.177 0.019 -0.309
H 0.201 0.723 3.747 1.260 -1.944 -0.620

Bond to hydrogen, length, relaxed length, force on H away from its neighbour:
C1–H12 1.088 1.090 0.023
C1–H13 1.099 1.085 -0.409
C1–H14 1.108 1.090 -0.443
C4–H15 1.071 1.094 0.733
C4–H16 1.123 1.092 -0.965
C5–H17 1.100 1.086 -0.413
C5–H18 1.068 1.085 0.562
C9–H19 1.091 1.087 -0.139
C9–H20 1.077 1.092 0.457
C10–H21 1.097 1.085 -0.343
C10–H22 1.176 1.084 -2.378

C[S@@](=O)[C@H]1C(=O)NC(=O)[C@H]1c1ccc(N)cc1

Energy above the relaxed shape: 0.176 eV

29
positions, forces
C -1.717 2.159 2.600 -0.006 -0.013 0.003
S -1.218 1.430 1.041 0.006 0.025 -0.007
O -1.161 2.543 0.061 -0.008 -0.017 0.007
C 0.526 1.158 1.484 0.020 0.004 -0.013
C 0.808 0.138 2.579 -0.036 0.034 -0.041
O 0.195 -0.062 3.598 0.031 -0.002 -0.023
N 1.967 -0.513 2.209 -2.157 2.975 -2.783
C 2.436 -0.188 0.940 -0.091 0.071 -0.025
O 3.471 -0.578 0.472 0.018 -0.016 0.016
C 1.371 0.681 0.281 -0.008 0.013 0.005
C 0.602 -0.135 -0.738 0.006 -0.026 0.021
C 0.248 -1.464 -0.504 0.016 0.008 0.019
C -0.488 -2.182 -1.432 -0.010 -0.027 0.014
C -0.891 -1.588 -2.629 -0.004 0.003 -0.012
N -1.681 -2.289 -3.539 0.009 -0.017 0.001
C -0.540 -0.258 -2.866 -0.019 0.011 -0.047
C 0.196 0.454 -1.933 0.007 0.036 0.002
H -2.762 2.436 2.479 0.012 0.001 0.001
H -1.593 1.428 3.395 -0.004 0.000 0.001
H -1.113 3.048 2.776 0.000 0.007 -0.004
H 0.882 2.130 1.840 -0.009 -0.006 -0.004
H 2.403 -1.111 2.766 2.231 -3.070 2.866
H 1.851 1.518 -0.220 -0.002 -0.005 -0.001
H 0.550 -1.960 0.411 -0.006 0.008 -0.016
H -0.754 -3.212 -1.228 0.005 0.015 -0.006
H -1.583 -3.289 -3.493 -0.005 0.014 -0.003
H -1.625 -1.954 -4.486 -0.001 0.004 0.005
H -0.854 0.223 -3.784 0.009 -0.013 0.022
H 0.437 1.491 -2.124 -0.004 -0.017 0.003

Bond to hydrogen, length, relaxed length, force on H away from its neighbour:
C1–H18 1.088 1.088 -0.011
C1–H19 1.087 1.087 0.000
C1–H20 1.089 1.089 0.005
C4–H21 1.095 1.095 -0.010
N7–H22 0.926 1.008 4.756
C10–H23 1.087 1.087 -0.004
C12–H24 1.084 1.084 -0.019
C13–H25 1.083 1.083 -0.017
N15–H26 1.006 1.006 -0.015
N15–H27 1.006 1.006 -0.003
C16–H28 1.083 1.083 -0.027
C17–H29 1.082 1.082 -0.018

CO/C=C\c1cccc(OC(F)(F)F)c1

Energy above the relaxed shape: 0.371 eV

24
positions, forces
C 1.804 -3.076 1.027 -0.935 0.650 2.163
O 0.929 -2.033 0.630 0.477 0.251 -0.452
C -0.359 -2.367 0.566 -1.539 -1.720 0.864
C -1.384 -1.534 0.276 1.108 -0.122 -0.190
C -1.340 -0.135 -0.109 1.070 -0.034 0.374
C -2.536 0.526 -0.352 0.746 -0.084 -0.088
C -2.520 1.845 -0.722 0.131 2.068 -0.362
C -1.325 2.565 -0.835 0.120 -1.166 0.497
C -0.116 1.875 -0.544 -1.531 1.892 -0.819
O 0.967 2.722 -0.729 2.135 -0.844 0.772
C 2.236 2.234 -0.406 -1.206 0.512 0.272
F 2.349 1.823 0.866 -0.337 0.279 -0.258
F 2.585 1.220 -1.161 0.105 -0.539 -0.551
F 3.096 3.206 -0.593 -0.012 0.363 -0.068
C -0.096 0.561 -0.190 -0.270 -0.723 -0.141
H 2.781 -2.662 0.965 0.765 0.088 -0.032
H 1.559 -3.351 2.086 0.414 0.254 -0.702
H 1.696 -3.955 0.461 -0.126 -0.957 -1.115
H -0.601 -3.443 0.894 0.372 1.655 -0.657
H -2.349 -1.972 0.276 -0.682 -0.460 0.111
H -3.458 0.014 -0.283 -0.713 -0.530 0.126
H -3.441 2.408 -0.905 0.227 -0.445 0.031
H -1.304 3.616 -1.106 0.042 -0.247 0.034
H 0.852 0.058 -0.059 -0.364 -0.140 0.191

Bond to hydrogen, length, relaxed length, force on H away from its neighbour:
C1–H16 1.063 1.085 0.739
C1–H17 1.121 1.090 -0.816
C1–H18 1.051 1.091 1.414
C3–H19 1.151 1.084 -1.813
C4–H20 1.060 1.082 0.811
C6–H21 1.057 1.081 0.887
C7–H22 1.095 1.081 -0.425
C8–H23 1.086 1.078 -0.247
C15–H24 1.081 1.075 -0.231

O=C(CCCO)O/N=C\[N+](=O)[O-]

Energy above the relaxed shape: 3.445 eV

20
positions, forces
O -2.157 1.002 1.144 -1.715 1.171 2.120
C -1.520 0.526 0.292 -2.178 -3.408 1.135
C -1.626 -0.905 -0.197 -4.399 -0.340 0.390
C -0.425 -1.724 -0.474 -1.635 -3.174 5.384
C 0.269 -1.954 0.993 2.806 0.464 -5.991
O 0.678 -0.788 1.521 -0.396 2.729 2.426
O -0.623 1.144 -0.359 4.689 -2.552 -5.543
N -0.225 2.295 -0.091 -6.610 3.716 4.439
C 0.823 2.799 -0.223 6.687 1.689 -3.829
N 1.848 2.001 -1.026 3.524 -5.510 2.256
O 2.317 0.960 -0.421 -1.988 1.491 1.185
O 2.335 2.141 -2.097 -0.879 3.100 -2.729
H -2.249 -0.925 -1.112 0.216 0.643 0.105
H -2.451 -1.319 0.564 2.279 0.317 -1.308
H 0.200 -1.270 -1.106 2.639 1.732 -2.268
H -0.670 -2.740 -0.856 -0.120 0.783 0.092
H 1.150 -2.537 0.741 0.098 -0.757 0.289
H -0.298 -2.411 1.688 -2.261 -1.637 1.862
H 1.342 -0.249 1.100 0.308 -0.456 -0.868
H 1.240 3.809 -0.230 -1.063 -0.001 0.853

Bond to hydrogen, length, relaxed length, force on H away from its neighbour:
C3–H13 1.107 1.092 -0.220
C3–H14 1.196 1.088 -2.513
C4–H15 0.998 1.091 3.877
C4–H16 1.113 1.091 -0.720
C5–H17 1.086 1.094 0.419
C5–H18 1.007 1.090 3.302
O6–H19 0.953 0.962 0.340
C9–H20 1.093 1.077 -0.412

CC(C)/C=C\C=N\Br

Energy above the relaxed shape: 0.289 eV

18
positions, forces
C -1.842 0.206 -1.033 1.035 -2.175 1.307
C -0.579 -0.418 -0.346 -1.000 -0.138 1.254
C -0.374 -1.863 -0.776 -0.967 -0.656 -0.543
C 0.620 0.385 -0.672 0.528 -0.026 -0.643
C 1.456 1.018 0.181 0.770 0.542 -2.417
C 1.296 1.095 1.577 0.697 0.285 2.378
N 2.204 1.762 2.268 -1.521 -0.886 -0.804
Br 1.793 1.761 4.112 0.090 0.001 0.017
H -1.986 1.170 -0.647 -0.284 1.437 0.114
H -1.686 0.155 -2.080 -0.044 0.353 -1.044
H -2.693 -0.418 -0.772 -0.164 0.040 -0.080
H -0.752 -0.451 0.772 0.124 0.250 -1.146
H -0.246 -1.941 -1.863 0.041 0.080 0.162
H 0.466 -2.347 -0.310 0.486 0.076 0.232
H -1.253 -2.494 -0.523 0.343 0.515 -0.128
H 0.847 0.389 -1.765 -0.021 0.198 0.952
H 2.319 1.567 -0.265 -0.717 -0.490 0.572
H 0.455 0.543 2.051 0.601 0.592 -0.182

Bond to hydrogen, length, relaxed length, force on H away from its neighbour:
C1–H9 1.048 1.089 1.402
C1–H10 1.060 1.093 1.008
C1–H11 1.087 1.090 0.086
C2–H12 1.132 1.091 -1.158
C3–H13 1.097 1.092 -0.161
C3–H14 1.076 1.089 0.446
C3–H15 1.111 1.088 -0.593
C4–H16 1.116 1.088 -0.936
C5–H17 1.116 1.081 -1.024
C6–H18 1.112 1.086 -0.826

COCCC(=O)OC[N+](=O)[O-]

Energy above the relaxed shape: 3.416 eV

20
positions, forces
C 1.851 1.757 -2.373 -9.506 6.661 9.481
O 0.756 0.989 -1.939 0.773 -1.743 0.706
C 1.306 -0.279 -1.389 -2.032 2.003 -0.372
C 0.029 -0.944 -0.808 3.773 -0.992 1.508
C -0.376 -0.256 0.473 -2.239 -1.230 -1.090
O 0.185 0.384 1.258 3.867 2.171 1.643
O -1.668 -0.503 0.773 -2.056 -3.647 -4.702
C -2.172 -0.146 1.911 -2.749 0.377 3.404
N -1.744 -1.169 3.088 -0.765 4.888 -6.117
O -1.085 -2.003 2.610 2.467 -4.329 0.709
O -2.082 -0.822 4.139 -0.853 -0.253 4.768
H 1.388 2.732 -2.566 0.193 -0.127 -0.691
H 2.454 2.007 -1.604 2.415 0.197 2.691
H 2.260 1.435 -3.064 6.935 -5.610 -11.786
H 2.005 0.025 -0.602 0.098 -0.528 -0.181
H 1.764 -0.753 -2.266 -0.016 -0.566 0.691
H 0.318 -2.007 -0.507 -0.767 1.180 -0.410
H -0.689 -0.921 -1.555 -1.618 -0.145 -1.001
H -3.315 -0.151 2.097 1.815 -0.010 -1.307
H -1.747 0.798 2.035 0.265 1.706 2.053

Bond to hydrogen, length, relaxed length, force on H away from its neighbour:
C1–H12 1.096 1.086 -0.073
C1–H13 1.009 1.094 3.544
C1–H14 0.865 1.094 14.780
C3–H15 1.096 1.095 -0.214
C3–H16 1.097 1.095 -0.315
C4–H17 1.142 1.093 -1.401
C4–H18 1.036 1.088 1.839
C8–H19 1.158 1.083 -2.001
C8–H20 1.043 1.085 1.897

C=C(B(O)O)C1CC1

Energy above the relaxed shape: 6.604 eV

17
positions, forces
C 1.572 0.445 -1.135 1.430 3.516 3.459
C 0.391 0.189 -0.665 -5.837 -3.051 -0.531
B -0.325 -1.117 -1.256 11.039 4.432 -6.794
O -1.355 -1.611 -0.949 -10.209 -4.807 3.989
O 0.294 -1.642 -2.508 -1.864 -1.050 1.131
C -0.648 0.836 0.373 12.249 -7.901 -0.066
C 0.007 1.257 1.528 14.792 17.892 -0.045
C -0.504 0.199 1.733 -7.498 -16.138 1.638
H 2.009 1.208 -0.449 0.710 0.109 -1.294
H 2.149 -0.017 -1.869 0.405 -1.000 -0.901
H -1.758 -1.249 -0.156 -0.144 -0.004 0.010
H -0.257 -2.412 -2.884 1.314 1.939 1.094
H -1.356 1.321 0.156 -10.012 6.099 -3.651
H -0.263 2.151 2.006 -0.752 1.028 0.670
H 1.286 1.377 1.537 -3.405 -0.453 -0.382
H -0.085 -0.769 1.845 1.004 -0.561 -0.336
H -1.354 0.179 2.263 -3.223 -0.050 2.013

Bond to hydrogen, length, relaxed length, force on H away from its neighbour:
C1–H9 1.115 1.083 -0.443
C1–H10 1.042 1.081 1.303
O4–H11 0.960 0.959 0.067
O5–H12 1.019 0.959 -2.580
C6–H13 0.885 1.084 12.244
C7–H14 1.049 1.079 1.375
C7–H15 1.285 1.080 -3.435
C8–H16 1.061 1.079 0.873
C8–H17 1.002 1.080 3.800